**Interaction energies (computed, isolated molecules, molecules kept rigid in the shapes that they have in contact, zero with the same shapes far apart, from a machine-learned potential, ±0.1 kcal/mol)**

N=C=NCS and C=C, S···C:

distance (Å): interaction energy (kcal/mol)
- 3.56: -3.0
- 3.76: -3.5
- 3.96: -3.6
- 4.16: -3.5
- 4.36: -3.3
- 4.66: -2.8
- 4.96: -2.3
- 5.46: -1.5
- 5.96: -0.9
- 6.96: -0.3
- 7.96: -0.1
- 9.96: 0.0

FCS and Cl, S···Cl:

- 3.28: -1.3
- 3.48: -3.2
- 3.68: -3.6
- 3.88: -3.4
- 4.08: -2.9
- 4.38: -2.1
- 4.68: -1.5
- 5.18: -0.8
- 5.68: -0.4
- 6.68: -0.1
- 7.68: 0.0
- 9.68: 0.0

CO[C@@H]1CC1=O and CSC, C···S:

- 2.86: -3.4
- 3.06: -5.4
- 3.26: -5.9
- 3.46: -5.6
- 3.66: -4.9
- 3.96: -3.9
- 4.26: -3.0
- 4.76: -1.9
- 5.26: -1.2
- 6.26: -0.5
- 7.26: -0.3
- 9.26: -0.1